**Conformers of NN[C@H]1[C@H]2C[C@@H](F)CO[C@H]2[C@H]1C(N)=O (calculated, gas phase, atoms numbered as in the SMILES, hydrogens last, machine-learned potential, ±0.1 kcal/mol)**

| conformer | shape | ΔE (kcal/mol) |
| --- | --- | --- |
| 1 | H15-N1-N2-C3 -157°; N1-N2-C3-C4 176°; C10-C11-C12-N13 -30°; C11-C12-N13-H27 178°; hydrogen bond N1-H···O14 2.20 Å; hydrogen bond N13-H···O9 1.93 Å | 0.00 |
| 2 | H15-N1-N2-C3 86°; N1-N2-C3-C4 82°; C10-C11-C12-N13 -10°; C11-C12-N13-H27 4°; hydrogen bond N2-H···O14 2.25 Å; hydrogen bond N13-H···O9 1.92 Å | 1.76 |
| 3 | H15-N1-N2-C3 34°; N1-N2-C3-C4 86°; C10-C11-C12-N13 -10°; C11-C12-N13-H27 2°; hydrogen bond N2-H···O14 2.24 Å; hydrogen bond N13-H···O9 1.92 Å | 2.53 |